Deprotonation enthalpy by substituent, computed (isolated molecules, 298.15 K, ±0.4 kcal/mol)

substituent      molecule               product                    deprotonation enthalpy (kcal/mol)
carbamoyl        CC(=O)CNCC(N)=O        CC(=O)[CH-]NCC(N)=O        346.6
acetamido        CC(=O)CNCNC(C)=O       CC(=O)[CH-]NCNC(C)=O       349.5
hydroxymethyl    CC(=O)CNCCO            CC(=O)[CH-]NCCO            350.6
hydroxy          CC(=O)CNCO             CC(=O)[CH-]NCO             352.0
methylsulfonyl   CC(=O)CNCS(C)(=O)=O    CC(=O)[CH-]NCS(C)(=O)=O    352.8
cyano            CC(=O)CNCC#N           CC(=O)[CH-]NCC#N           353.4
formyl           CC(=O)CNCC=O           CC(=O)[CH-]NCC=O           354.7
nitro            CC(=O)CNC[N+](=O)[O-]  CC(=O)[CH-]NC[N+](=O)[O-]  355.0
trifluoromethyl  CC(=O)CNCC(F)(F)F      CC(=O)[CH-]NCC(F)(F)F      355.8
acetyl           CC(=O)CNCC(C)=O        CC(=O)[CH-]NCC(C)=O        358.3
methylthio       CSCNCC(C)=O            CSCN[CH-]C(C)=O            358.6
methoxycarbonyl  COC(=O)CNCC(C)=O       COC(=O)CN[CH-]C(C)=O       359.7
benzyl           CC(=O)CNCCc1ccccc1     CC(=O)[CH-]NCCc1ccccc1     359.8
mercapto         CC(=O)CNCS             CC(=O)[CH-]NCS             360.5
tert-butyl       CC(=O)CNCC(C)(C)C      CC(=O)[CH-]NCC(C)(C)C      362.6
vinyl            C=CCNCC(C)=O           C=CCN[CH-]C(C)=O           362.9
ethyl            CCCNCC(C)=O            CCCN[CH-]C(C)=O            363.1
cyclopropyl      CC(=O)CNCC1CC1         CC(=O)[CH-]NCC1CC1         363.2
dimethylamino    CC(=O)CNCN(C)C         CC(=O)[CH-]NCN(C)C         363.8
methyl           CCNCC(C)=O             CCN[CH-]C(C)=O             363.9